**Proton affinities, computed (isolated molecules, 298.15 K, from a machine-learned potential, ±1.8 kJ/mol)**

Nc1cscc1N

ion formed: atom; proton affinity (kJ/mol)
- Nc1cscc1[NH3+]: N; 899

Nc1cscc1O

- [NH3+]c1cscc1O: N; 886

Nc1cscc1S

- [NH3+]c1cscc1S: N; 879
- Nc1cscc1[SH2+]: S; 784

O=C(O)c1ccsc1

- OC(=[OH+])c1ccsc1: O; 826